Enthalpies of homolysis of CCc1ccc(C2CC2)c(C(C)=O)c1 (calculated, isolated molecules, 298.15 K, machine-learned potential, ±2 kJ/mol):

bond,radicals formed,enthalpy of homolysis (kJ/mol)
C-C,[CH3] + [CH2]c1ccc(C2CC2)c(C(C)=O)c1,324
C-C,CCc1ccc(C2CC2)c([C]=O)c1 + [CH3],346
C-H,C[CH]c1ccc(C2CC2)c(C(C)=O)c1 + [H],365
C-C,CCc1c[c]c(C2CC2)cc1 + C[C]=O,393
C-H,[CH2]C(=O)c1cc(CC)ccc1C1CC1 + [H],400
C-H,CCc1ccc([C]2CC2)c(C(C)=O)c1 + [H],408
C-H,[CH2]Cc1ccc(C2CC2)c(C(C)=O)c1 + [H],426
C-C,[CH2]C + CC(=O)c1c[c]ccc1C1CC1,430
C-H,CCc1ccc(C2[CH]C2)c(C(C)=O)c1 + [H],453
C-C,CCc1cc[c]c(C(C)=O)c1 + [CH]1CC1,454
C-H,CCc1[c]c(C(C)=O)c(C2CC2)cc1 + [H],464
C-H,CCc1c[c]c(C2CC2)c(C(C)=O)c1 + [H],468
C-H,CCc1[c]cc(C2CC2)c(C(C)=O)c1 + [H],470